**Reaction thermochemistry (calculated, gas phase, 298.15 K, machine-learned potential, ±0.03 eV)**

| reaction | type | ΔH (eV) |
| --- | --- | --- |
| CSC1C=CC=CC=C1 + BrBr -> CSC1C=CC(Br)C(Br)C=C1 | addition of bromine to the C=C bond | -0.794 |
| CSC1C=CC=CC=C1 + Cl -> CSC1C=CCC(Cl)C=C1 | addition of hydrogen chloride to the C=C bond | -0.216 |
| CSC1C=CC=CC=C1 + Cl -> CSC1C=CC=CC(Cl)C1 | addition of hydrogen chloride to the C=C bond | -0.370 |
| CSC1C=CC=CC=C1 + BrBr -> CSC1C=CC=CC(Br)C1Br | addition of bromine to the C=C bond | -0.934 |
| CSC1C=CC=CC=C1 + [H][H] -> CSC1C=CCCC=C1 | hydrogenation of the C=C bond | -0.815 |
| CSC1C=CC=CC=C1 + Br -> CSC1C=CC=CC(Br)C1 | addition of hydrogen bromide to the C=C bond | -0.456 |
| CSC1C=CC=CC=C1 + OO -> CS(=O)C1C=CC=CC=C1 + O | oxidation of the sulfur atom with hydrogen peroxide | -2.279 |
| CSC1C=CC=CC=C1 + [H][H] -> CSC1C=CC=CCC1 | hydrogenation of the C=C bond | -0.989 |